Enthalpies of isomers (calculated, isolated molecules, 298.15 K)

**C13H13NO2 (±3 kJ/mol)**

isomer	relative enthalpy (kJ/mol)
C/N=C(/COc1ccccc1)c1ccco1	0.0
Cc1ccc(C[C@@H](N=O)c2ccco2)cc1	105.5

**C6H13NO3 (±1.9 kJ/mol)**

isomer	relative enthalpy (kJ/mol)
COCCN(C=O)CCO	149.0
CCC[C@@](N)(O)CC(=O)O	0.0
COCC(=O)NCCCO	123.5
NCC[C@@H](CCO)C(=O)O	59.7
CCCOC(=O)[C@@H](N)OC	116.7

**C13H20N4O5 (±1.3 kJ/mol)**

isomer	relative enthalpy (kJ/mol)
CN(C)c1ccc(O)nc1[C@@H](O)OC(=O)N[C@@H]1CCNCO1	24.6
CN(C)c1ccc(O)nc1[C@@H](O)OC(=O)N[C@H]1CCNCO1	0.0

**C10H7F4N (±3 kJ/mol)**

isomer	relative enthalpy (kJ/mol)
Fc1ccc(/C=C/C=N/C(F)(F)F)cc1	36.6
F/C=C/C=N/c1ccc(C(F)(F)F)cc1	65.1
F/N=C/C=C/c1ccc(C(F)(F)F)cc1	192.9
N#C[C@@H](CF)c1ccc(C(F)(F)F)cc1	0.0

**C9H14F3N (±1 kJ/mol)**

isomer	relative enthalpy (kJ/mol)
FC(F)(F)[C@@]12CCC[C@@H]1CCNC2	0.0
FC(F)(F)[C@@]12CCC[C@H]1CCNC2	19.1

**C6H10N2O2 (±0.8 kJ/mol)**

isomer	relative enthalpy (kJ/mol)
CC(=O)N[C@@H]1N[C@@H]1C(C)=O	6.8
CC(=O)N[C@@H]1N[C@H]1C(C)=O	0.0

**C6H4F3NO4 (±1 kJ/mol)**

isomer	relative enthalpy (kJ/mol)
C=C/C=C(/OC(F)(F)F)C(=O)[N+](=O)[O-]	7.2
C=C/C=C(\OC(F)(F)F)C(=O)[N+](=O)[O-]	0.0

**C13H24 (±1 kJ/mol)**

isomer	relative enthalpy (kJ/mol)
CC(C)(C)[C@@H]1CC[C@@H](C2CCC2)C1	0.9
CC(C)(C)[C@@H]1CC[C@H](C2CCC2)C1	0.0